Computed reaction enthalpies from bond strengths (gas phase, 298.15 K, bond dissociation enthalpies in kJ/mol, machine-learned potential, ±2 kJ/mol)

CC(C)CC=Cc1cccc(S)c1 + N -> CC(C)CN + C=Cc1cccc(S)c1
Broken: C-C in CC(C)CC=Cc1cccc(S)c1 424, N-H in N 449
Formed: C-N in CC(C)CN 358, C-H in C=Cc1cccc(S)c1 464
ΔH = 873 - 822 = 51 kJ/mol

CC(=O)C=NOC(=O)CC=O + Br -> O=CCC(=O)Br + CC(=O)C=NO
Broken: C-O in CC(=O)C=NOC(=O)CC=O 296, Br-H in Br 365
Formed: C-Br in O=CCC(=O)Br 285, O-H in CC(=O)C=NO 348
ΔH = 661 - 633 = 28 kJ/mol

CC(=O)Oc1cccc(C(=O)CCO)c1 + C -> CC(=O)CCO + CC(=O)Oc1ccccc1
Broken: C-C in CC(=O)Oc1cccc(C(=O)CCO)c1 416, C-H in C 438
Formed: C-C in CC(=O)CCO 359, C-H in CC(=O)Oc1ccccc1 472
ΔH = 854 - 831 = 23 kJ/mol